# Reaction thermochemistry (calculated, isolated molecules, 298.15 K, ±0.03 eV)

| reaction | reaction enthalpy (eV) | ΔG (eV) |
| --- | --- | --- |
| CCCc1cnc([N+](=O)[O-])nc1 -> O=[N+]([O-])c1ncc(C2CC2)cn1 + hydrogen ([H][H]) | 1.573 | 1.246 |
| O=[N+]([O-])c1ncc(C2CC2)c(Cl)n1 + hydrogen chloride (Cl) -> O=[N+]([O-])c1ncc(C2CC2)cn1 + chlorine (ClCl) | 1.284 | 1.266 |
| Nc1ncc(C2CC2)cn1 + 2 water (O) -> O=[N+]([O-])c1ncc(C2CC2)cn1 + 3 hydrogen ([H][H]) | 5.413 | 5.266 |
| O=[N+]([O-])c1ncc(C2CC2Cl)cn1 + hydrogen chloride (Cl) -> O=[N+]([O-])c1ncc(C2CC2)cn1 + chlorine (ClCl) | 1.128 | 1.098 |
| N#CCOC(F)(F)F -> [C-]#[N+]COC(F)(F)F | 0.856 | 0.847 |
| [C-]#[N+]C(Cl)OC(F)(F)F + hydrogen chloride (Cl) -> [C-]#[N+]COC(F)(F)F + chlorine (ClCl) | 1.012 | 0.989 |
| C=CC=C(C=NC)S(C)=O + water (O) -> C=CC=C(C=O)S(C)=O + methylamine (CN) | 0.230 | 0.168 |
| C=CCC(C=O)S(C)=O -> C=CC=C(C=O)S(C)=O + hydrogen ([H][H]) | 0.927 | 0.585 |
| C=CC=C(C(O)OC)S(C)=O -> C=CC=C(C=O)S(C)=O + methanol (CO) | 0.386 | -0.184 |
| CC(Cl)C=C(C=O)S(C)=O -> C=CC=C(C=O)S(C)=O + hydrogen chloride (Cl) | 0.491 | 0.031 |
| O=P(O)(O)OCC(O)(Cl)CCO + hydrogen chloride (Cl) -> O=P(O)(O)OCC(O)CCO + chlorine (ClCl) | 1.459 | 1.425 |
| O=C(CCO)COP(=O)(O)O + hydrogen ([H][H]) -> O=P(O)(O)OCC(O)CCO | -0.551 | -0.194 |
| O=CCC(O)COP(=O)(O)O + hydrogen ([H][H]) -> O=P(O)(O)OCC(O)CCO | -0.779 | -0.390 |
| 1-propanol (CCCO) + O=P(O)(O)OCCO -> O=P(O)(O)OCC(O)CCO + methane (C) | -0.334 | -0.204 |
| NCCC=C(Br)CBr -> C=C=CCCN + bromine (BrBr) | 1.668 | 1.173 |
| CC=CCCN -> C=C=CCCN + hydrogen ([H][H]) | 1.790 | 1.412 |
| NCCC=CCO -> C=C=CCCN + water (O) | 0.865 | 0.328 |
| C=C(Br)C(Br)CCN -> C=C=CCCN + bromine (BrBr) | 1.703 | 1.188 |
| ONC1COOCC(Cl)C1 + hydrogen chloride (Cl) -> ONC1CCCOOC1 + chlorine (ClCl) | 1.337 | 1.299 |
| ONC1CCC(Cl)OOC1 + hydrogen chloride (Cl) -> ONC1CCCOOC1 + chlorine (ClCl) | 1.415 | 1.386 |